A relaxed molecule: calculated positions (Å); atoms in the order of the SMILES, hydrogens last

atom x y z
C1 2.959 -2.869 0.769
C2 2.874 -1.839 -0.356
C3 4.102 -0.931 -0.352
C4 1.589 -1.048 -0.268
C5 1.362 -0.148 0.775
C6 0.177 0.570 0.856
C7 -0.826 0.411 -0.104
C8 -2.085 1.180 -0.018
C9 -2.078 2.519 0.384
C10 -3.255 3.250 0.470
C11 -4.458 2.635 0.152
Cl12 -5.933 3.537 0.258
C13 -4.497 1.307 -0.249
C14 -3.311 0.589 -0.332
C15 -0.604 -0.493 -1.143
C16 0.586 -1.208 -1.221
H17 2.964 -2.375 1.742
H18 3.875 -3.455 0.685
H19 2.110 -3.550 0.744
H20 2.854 -2.378 -1.307
H21 4.175 -0.381 0.587
H22 4.057 -0.205 -1.163
H23 5.011 -1.520 -0.464
H24 2.115 -0.007 1.540
H25 0.019 1.247 1.685
H26 -1.138 3.001 0.612
H27 -3.244 4.286 0.774
H28 -5.444 0.843 -0.484
H29 -3.343 -0.452 -0.621
H30 -1.357 -0.621 -1.909
H31 0.741 -1.896 -2.043

SMILES: CC(C)c1ccc(-c2ccc(Cl)cc2)cc1